# Calculated conformers (gas phase, atoms numbered as in the SMILES, hydrogens last, ±0.1 kcal/mol)

## C#CC[SiH2]CC(F)(F)F

| conformer | shape | relative energy (kcal/mol) |
| --- | --- | --- |
| 1 | C2-C3-Si4-C5 56°; C3-Si4-C5-C6 62°; Si4-C5-C6-F7 57° | 0.00 |
| 2 | C2-C3-Si4-C5 57°; C3-Si4-C5-C6 177°; Si4-C5-C6-F7 179° | 0.49 |
| 3 | C2-C3-Si4-C5 174°; C3-Si4-C5-C6 57°; Si4-C5-C6-F7 -63° | 0.69 |
| 4 | C2-C3-Si4-C5 -180°; C3-Si4-C5-C6 -180°; Si4-C5-C6-F7 -60° | 1.42 |
| 5 | C2-C3-Si4-C5 -81°; C3-Si4-C5-C6 54°; Si4-C5-C6-F7 173° | 1.97 |

## C#CC[SiH2]CCF

| conformer | shape | relative energy (kcal/mol) |
| --- | --- | --- |
| 1 | C2-C3-Si4-C5 -57°; C3-Si4-C5-C6 -77°; Si4-C5-C6-F7 51° | 0.00 |
| 2 | C2-C3-Si4-C5 54°; C3-Si4-C5-C6 57°; Si4-C5-C6-F7 177° | 0.09 |
| 3 | C2-C3-Si4-C5 59°; C3-Si4-C5-C6 -179°; Si4-C5-C6-F7 180° | 0.30 |
| 4 | C2-C3-Si4-C5 176°; C3-Si4-C5-C6 72°; Si4-C5-C6-F7 -56° | 0.53 |
| 5 | C2-C3-Si4-C5 180°; C3-Si4-C5-C6 180°; Si4-C5-C6-F7 180° | 0.84 |

## C#CC[SiH2]CCOC

| conformer | shape | relative energy (kcal/mol) |
| --- | --- | --- |
| 1 | C2-C3-Si4-C5 54°; C3-Si4-C5-C6 42°; Si4-C5-C6-O7 49°; C5-C6-O7-C8 -178° | 0.00 |
| 2 | C2-C3-Si4-C5 -56°; C3-Si4-C5-C6 -81°; Si4-C5-C6-O7 49°; C5-C6-O7-C8 -180° | 0.21 |
| 3 | C2-C3-Si4-C5 -176°; C3-Si4-C5-C6 -79°; Si4-C5-C6-O7 52°; C5-C6-O7-C8 -180° | 0.63 |
| 4 | C2-C3-Si4-C5 -53°; C3-Si4-C5-C6 -55°; Si4-C5-C6-O7 -178°; C5-C6-O7-C8 -179° | 1.15 |
| 5 | C2-C3-Si4-C5 -69°; C3-Si4-C5-C6 66°; Si4-C5-C6-O7 176°; C5-C6-O7-C8 180° | 1.41 |

## C#CC[SiH2]CN

| conformer | shape | relative energy (kcal/mol) |
| --- | --- | --- |
| 1 | C2-C3-Si4-C5 50°; C3-Si4-C5-N6 44°; Si4-C5-N6-H14 -73° | 0.00 |
| 2 | C2-C3-Si4-C5 -64°; C3-Si4-C5-N6 -65°; Si4-C5-N6-H14 172° | 0.15 |
| 3 | C2-C3-Si4-C5 -177°; C3-Si4-C5-N6 62°; Si4-C5-N6-H14 66° | 0.65 |
| 4 | C2-C3-Si4-C5 -59°; C3-Si4-C5-N6 -173°; Si4-C5-N6-H14 65° | 1.03 |
| 5 | C2-C3-Si4-C5 58°; C3-Si4-C5-N6 -69°; Si4-C5-N6-H14 -62° | 1.43 |

## C#CC[SiH2]CNC(C)=O

| conformer | shape | relative energy (kcal/mol) |
| --- | --- | --- |
| 1 | C2-C3-Si4-C5 -76°; C3-Si4-C5-N6 45°; Si4-C5-N6-C7 -86°; C5-N6-C7-C8 175° | 0.00 |
| 2 | C2-C3-Si4-C5 61°; C3-Si4-C5-N6 -61°; Si4-C5-N6-C7 -150°; C5-N6-C7-C8 -179° | 0.04 |
| 3 | C2-C3-Si4-C5 50°; C3-Si4-C5-N6 -70°; Si4-C5-N6-C7 -107°; C5-N6-C7-C8 173° | 0.26 |
| 4 | C2-C3-Si4-C5 -180°; C3-Si4-C5-N6 59°; Si4-C5-N6-C7 -86°; C5-N6-C7-C8 180° | 0.58 |
| 5 | C2-C3-Si4-C5 178°; C3-Si4-C5-N6 -58°; Si4-C5-N6-C7 87°; C5-N6-C7-C8 178° | 0.59 |

## C#CC[SiH2]C[SiH3]

| conformer | shape | relative energy (kcal/mol) |
| --- | --- | --- |
| 1 | C2-C3-Si4-C5 -56°; C3-Si4-C5-Si6 -64° | 0.00 |
| 2 | C2-C3-Si4-C5 59°; C3-Si4-C5-Si6 179° | 0.25 |
| 3 | C2-C3-Si4-C5 -180°; C3-Si4-C5-Si6 180° | 0.90 |
| 4 | C2-C3-Si4-C5 179°; C3-Si4-C5-Si6 68° | 0.91 |
| 5 | C2-C3-Si4-C5 -67°; C3-Si4-C5-Si6 63° | 0.91 |